Geometry (computed, gas phase, Å, at the energy minimum)

36
C11H21N3S
H 2.300 1.191 2.801
H -0.901 -2.920 0.548
C 2.015 0.521 1.990
H 2.206 1.210 -2.534
H 2.565 1.942 -0.960
C 2.809 -0.467 -0.050
C 0.363 0.202 0.095
H 1.328 -0.732 -1.573
H -3.312 0.438 -1.604
H 0.063 -2.474 -0.861
H -0.670 -0.889 1.470
H 3.964 0.193 1.490
C -0.658 0.906 -0.824
C 0.770 1.062 1.301
C 1.839 1.359 -1.522
H -3.881 -1.617 -0.386
C -3.135 0.378 -0.527
H 2.603 -1.480 0.324
C -2.946 -1.096 -0.172
N -1.864 -1.727 -0.932
H -1.862 1.363 0.916
H 0.955 2.083 0.970
H -4.042 0.735 -0.034
H -0.054 1.098 2.019
H -2.779 -1.200 0.908
C 1.587 0.017 -0.819
N 3.109 0.468 1.027
H -2.252 2.324 -0.483
H 3.669 -0.520 -0.719
N -0.103 -1.065 0.654
C -0.680 -2.105 -0.152
H -2.205 -2.547 -1.413
H -0.882 0.213 -1.630
C -1.980 1.315 -0.170
S 0.261 2.286 -1.570
H 1.798 -0.465 2.421

Structure: C1CNCN[C@@]23CCNC[C@@H]2CS[C@@H]3C1

36
C11H21N3S
H -0.702 -0.415 2.801
H 2.465 0.767 -1.936
H 0.412 -0.443 -2.968
C 1.312 -0.074 1.069
H 0.740 1.649 -0.735
H -0.722 -2.620 -3.038
C 1.433 -0.978 -1.164
H -2.050 0.845 -0.522
C 0.773 -1.354 -2.474
C 0.447 -0.290 -0.191
H -1.482 -0.883 0.659
N -0.298 -2.303 -2.177
S 2.939 0.506 0.426
H -2.435 0.615 1.698
C -1.698 1.362 2.021
H -1.939 3.005 0.855
C -1.320 -1.705 -1.324
H -0.296 -2.166 0.495
H 3.525 -0.619 -1.630
H -0.498 1.016 3.772
H -1.800 -0.840 -1.801
H 0.886 1.927 1.723
N -0.004 0.965 -0.795
H -2.208 1.996 2.745
H 1.608 0.886 2.930
H -1.436 2.376 -1.136
H 1.746 -1.907 -0.678
C -0.706 -1.279 0.008
H -2.090 -2.454 -1.138
C 2.649 -0.079 -1.276
N -1.309 2.219 0.907
C -1.251 1.585 -0.408
C 0.862 0.920 2.134
H 1.496 -1.842 -3.130
H 1.468 -1.050 1.536
C -0.517 0.660 2.742

Structure: C1CNCN[C@@]23CCNC[C@H]2CS[C@H]3C1

15
C4H9NO
N -0.310 -1.312 -0.634
H 1.538 0.608 1.509
H -1.976 -0.248 -0.068
O -0.664 1.037 -0.991
H 0.404 2.377 0.075
C -1.248 -0.254 -0.887
H -1.759 -0.429 -1.830
C -0.002 1.378 0.216
H 1.862 0.415 -0.217
C 1.084 0.366 0.546
H -0.207 -1.117 1.424
H -0.734 1.415 1.033
H 1.232 -1.802 0.684
C 0.471 -1.032 0.570
H 0.310 -1.401 -1.429

Structure: C1CNCOC1

47
C15H28N2OS
H 3.793 -2.797 -0.391
C -1.759 1.708 0.676
H -1.231 -1.948 -0.480
N 0.454 -3.062 -1.004
H -4.664 0.959 3.029
H 3.078 -2.923 -1.995
N -2.960 1.543 4.044
H 2.431 -0.717 -0.010
H -2.333 -0.044 2.853
H -0.050 1.544 -1.311
H 1.560 0.838 -3.614
C -0.118 0.664 -0.664
S -0.838 1.756 2.252
H 0.609 0.778 0.149
C -1.914 0.807 3.390
C -3.273 1.683 0.818
O -1.429 0.598 -0.120
H -3.255 3.478 2.037
H 4.203 0.490 -0.814
H 3.688 -0.433 -3.662
C 3.563 0.303 -2.864
C 0.147 -0.612 -1.438
C -4.116 1.884 3.228
H 4.163 1.175 -3.120
C 3.946 -0.308 -1.512
H -4.848 2.941 1.539
H -2.570 2.377 4.461
H -3.562 0.646 1.002
H 1.699 -3.142 0.707
C 2.896 -2.571 -0.975
H 1.978 1.473 -2.021
C -0.152 -1.818 -0.535
H -4.764 2.502 3.849
H -3.673 1.933 -0.166
C 2.685 -1.061 -1.017
H -1.221 0.424 4.137
H 0.186 -1.584 0.486
H 1.552 -1.442 -2.780
C 2.082 0.610 -2.684
C -3.875 2.591 1.890
H -0.177 -3.824 -0.809
C 1.566 -0.665 -2.011
H 4.811 -0.968 -1.580
C 1.739 -3.353 -0.373
H -0.549 -0.640 -2.282
H -1.438 2.629 0.175
H 1.936 -4.420 -0.488

Structure: C1C[C@@H]2CCNC[C@@H](CO[C@H]3CCCNCS3)[C@H]2C1

15
C4H9NS
H -0.647 -0.615 1.698
H 0.330 0.779 -1.915
C -0.533 0.975 -1.278
H 1.136 1.111 1.607
H 0.601 -1.690 -0.877
H -0.863 1.760 0.549
H 1.705 0.466 0.077
C 0.814 0.612 0.694
C 0.205 -0.748 1.028
H -0.701 -2.451 0.034
N -0.067 1.523 -0.030
H 0.951 -1.349 1.556
S -1.501 -0.568 -1.141
H -1.181 1.689 -1.782
C -0.248 -1.494 -0.219

Structure: C1CNCSC1